**Conformers of COC(F)(F)[C@]12CSC[C@H](O)[C@@H]1[C@H](O)CN2 (computed, gas phase, atoms numbered as in the SMILES, hydrogens last, machine-learned potential, ±0.1 kcal/mol)**

conformer: shape | relative energy (kcal/mol)
1: C1-O2-C3-F4 52°; O2-C3-C6-C7 77°; C9-C10-O11-H25 -70°; C12-C13-O14-H28 41°; C3 on C6 axial; N16 on C6 equatorial; O11 on C10 axial; C13 on C12 equatorial; hydrogen bond O11-H···O2 1.80 Å; hydrogen bond O14-H···O11 2.10 Å | 0.00
2: C1-O2-C3-F4 -48°; O2-C3-C6-C7 175°; C9-C10-O11-H25 -175°; C12-C13-O14-H28 -66°; hydrogen bond O11-H···O14 2.01 Å; hydrogen bond O14-H···O2 1.90 Å | 0.64
3: C1-O2-C3-F4 61°; O2-C3-C6-C7 171°; C9-C10-O11-H25 -43°; C12-C13-O14-H28 -47°; C3 on C6 axial; N16 on C6 equatorial; O11 on C10 axial; C13 on C12 equatorial; hydrogen bond O14-H···O2 2.00 Å | 0.66
4: C1-O2-C3-F4 -56°; O2-C3-C6-C7 179°; C9-C10-O11-H25 -172°; C12-C13-O14-H28 -65°; hydrogen bond O11-H···O14 2.01 Å; hydrogen bond O14-H···O2 1.88 Å | 2.23